A molecule relaxed and distorted, calculated positions (Å). Atoms in the order of the SMILES, hydrogens last

## N#CCC(=O)C(=O)CCN

9.288 eV higher:
atom x y z
N1 -1.388 1.537 -3.669
C2 -1.304 1.375 -2.706
C3 -1.102 1.491 -1.206
C4 -0.056 0.787 -0.890
O5 0.910 0.770 -1.442
C6 0.282 0.836 0.708
O7 -0.580 1.533 1.463
C8 1.103 -0.005 1.289
C9 0.598 -1.352 1.407
N10 -0.075 -1.801 0.250
H11 -1.444 2.226 -0.760
H12 -2.080 0.529 -0.921
H13 1.534 0.419 2.353
H14 1.971 -0.015 0.562
H15 -0.075 -1.269 2.117
H16 1.497 -2.083 1.779
H17 -0.543 -2.593 0.290
H18 0.556 -1.878 -0.511

Relaxed:
atom x y z
N1 -1.503 1.461 -3.842
C2 -1.422 1.401 -2.691
C3 -1.331 1.318 -1.240
C4 0.059 0.943 -0.766
O5 0.998 0.744 -1.494
C6 0.206 0.872 0.756
O7 -0.552 1.511 1.449
C8 1.280 -0.035 1.288
C9 0.668 -1.428 1.440
N10 -0.009 -1.789 0.192
H11 -1.616 2.263 -0.780
H12 -2.026 0.566 -0.862
H13 1.621 0.340 2.250
H14 2.111 -0.064 0.584
H15 -0.085 -1.393 2.226
H16 1.442 -2.134 1.749
H17 -0.503 -2.664 0.295
H18 0.664 -1.914 -0.554